# Bonds broken and formed, computed (isolated molecules, 298.15 K, bond dissociation enthalpies in kJ/mol, from a machine-learned potential, ±2 kJ/mol)

CN(C)CC=CCCc1ccccc1 + N -> NCCc1ccccc1 + C=CCN(C)C
Broken: C-C in CN(C)CC=CCCc1ccccc1 431, N-H in N 449
Formed: C-N in NCCc1ccccc1 363, C-H in C=CCN(C)C 465
ΔH = 880 - 828 = 52 kJ/mol

CN1CCC(C(N)=O)CC1=O + S -> CN1CCC(S)CC1=O + NC=O
Broken: C-C in CN1CCC(C(N)=O)CC1=O 362, S-H in S 380
Formed: C-S in CN1CCC(S)CC1=O 310, C-H in NC=O 393
ΔH = 742 - 703 = 39 kJ/mol

NC(=S)CC(F)F + Br -> FC(F)CBr + NC=S
Broken: C-C in NC(=S)CC(F)F 361, Br-H in Br 365
Formed: C-Br in FC(F)CBr 293, C-H in NC=S 386
ΔH = 726 - 679 = 47 kJ/mol

CC(C)(C)CCCCCBr + BrBr -> BrCCCCCBr + CC(C)(C)Br
Broken: C-C in CC(C)(C)CCCCCBr 359, Br-Br in BrBr 192
Formed: C-Br in BrCCCCCBr 299, C-Br in CC(C)(C)Br 297
ΔH = 551 - 596 = -45 kJ/mol